Bonds broken and formed, computed (gas phase, 298.15 K, bond dissociation enthalpies in kcal/mol, ±0.6 kcal/mol)

O=CCCc1cccc(-c2ccccc2)c1 + Br (hydrogen bromide) → Brc1cccc(-c2ccccc2)c1 + CCC=O (propanal): ΔH 6.4 kcal/mol
  broken: C-C in O=CCCc1cccc(-c2ccccc2)c1 103.0, Br-H in Br (hydrogen bromide) 87.2
  formed: C-Br in Brc1cccc(-c2ccccc2)c1 82.1, C-H in CCC=O (propanal) 101.7